# Vibrations, calculated (isolated molecules, harmonic)

## O=C(Nc1ccnc(OC(F)(F)F)c1)N[C@@H]1C[C@@H]2NCCC[C@H]21, C14H17F3N4O2

Harmonic vibrations (cm^-1): 12, 25, 29, 44, 60, 75, 91, 93, 149, 158, 177, 212, 228, 252, 294, 308, 339, 351, 359, 382, 398, 421, 433, 456, 471, 476, 509, 523, 539, 543, 587, 623, 658, 665, 667, 708, 737, 747, 765, 815, 823, 826, 837, 851, 865, 899, 903, 907, 952, 973, 980, 988, 1000, 1013, 1016, 1040, 1081, 1097, 1134, 1139, 1150, 1163, 1170, 1187, 1207, 1219, 1242, 1243, 1245, 1248, 1249, 1263, 1271, 1280, 1294, 1316, 1325, 1341, 1346, 1372, 1373, 1377, 1383, 1424, 1446, 1455, 1459, 1465, 1486, 1499, 1503, 1512, 1518, 1565, 1643, 1662, 1780, 2920, 2947, 3014, 3018, 3042, 3044, 3067, 3070, 3094, 3096, 3141, 3180, 3196, 3270, 3509, 3632, 3644
Zero-point energy: 199.1 kcal/mol
Entropy at 298.15 K (vibrations below 60 cm^-1 counted as 60): 613.1 J/(mol K)
Rotational constants (GHz): 0.720, 0.089, 0.082

## O=C(Nc1ccnc(OC(F)(F)F)c1)N[C@@H]1C[C@H]2NCCC[C@H]21, C14H17F3N4O2

Harmonic vibrations (cm^-1): 16, 21, 32, 38, 68, 81, 92, 94, 141, 152, 193, 206, 222, 250, 251, 308, 328, 352, 355, 369, 394, 400, 433, 444, 475, 482, 485, 506, 541, 601, 622, 628, 655, 657, 667, 725, 738, 746, 766, 789, 821, 822, 829, 867, 883, 895, 899, 913, 937, 965, 970, 980, 988, 1007, 1024, 1030, 1065, 1078, 1096, 1110, 1140, 1153, 1165, 1190, 1200, 1210, 1214, 1226, 1240, 1243, 1249, 1262, 1270, 1278, 1287, 1301, 1308, 1323, 1339, 1363, 1369, 1378, 1387, 1398, 1427, 1453, 1479, 1485, 1494, 1498, 1503, 1519, 1524, 1559, 1641, 1661, 1777, 2938, 3016, 3042, 3056, 3067, 3070, 3083, 3086, 3094, 3104, 3126, 3182, 3198, 3272, 3544, 3615, 3636
Zero-point energy: 198.9 kcal/mol
Entropy at 298.15 K (vibrations below 60 cm^-1 counted as 60): 614.9 J/(mol K)
Rotational constants (GHz): 0.667, 0.081, 0.075

## CC(C)(C)c1cccc(NCCc2nscc2S(N)(=O)=O)c1, C15H21N3O2S2

Harmonic vibrations (cm^-1): 18, 27, 34, 46, 76, 108, 120, 130, 150, 170, 180, 214, 226, 232, 272, 275, 279, 301, 315, 322, 328, 335, 350, 387, 389, 408, 436, 458, 475, 489, 494, 502, 534, 553, 595, 613, 618, 641, 702, 713, 718, 734, 758, 773, 797, 828, 832, 844, 882, 892, 894, 898, 906, 946, 956, 961, 962, 984, 987, 1011, 1047, 1054, 1067, 1088, 1114, 1125, 1133, 1146, 1182, 1195, 1203, 1226, 1246, 1246, 1265, 1283, 1311, 1347, 1358, 1364, 1380, 1398, 1400, 1402, 1414, 1430, 1430, 1450, 1481, 1487, 1490, 1494, 1507, 1513, 1524, 1525, 1527, 1529, 1551, 1588, 1641, 1658, 2994, 3028, 3029, 3033, 3066, 3078, 3103, 3104, 3110, 3110, 3116, 3118, 3127, 3180, 3183, 3197, 3211, 3248, 3403, 3522, 3609
Zero-point energy: 220.8 kcal/mol
Entropy at 298.15 K (vibrations below 60 cm^-1 counted as 60): 629.8 J/(mol K)
Rotational constants (GHz): 0.472, 0.123, 0.107

## [SiH3]/C=C/P, C2H7PSi

Harmonic vibrations (cm^-1): 124, 144, 175, 186, 298, 592, 598, 734, 752, 780, 870, 913, 948, 954, 975, 1012, 1103, 1218, 1318, 1600, 2246, 2249, 2255, 2406, 2426, 3115, 3125
Zero-point energy: 47.3 kcal/mol
Entropy at 298.15 K (vibrations below 60 cm^-1 counted as 60): 334.7 J/(mol K)
Rotational constants (GHz): 26.921, 1.434, 1.396

## CO[C@@](O)(CS(C)(=O)=O)c1ccc(N)cc1, C10H15NO4S

Harmonic vibrations (cm^-1): 38, 47, 60, 97, 107, 133, 173, 192, 205, 211, 234, 278, 284, 291, 336, 358, 379, 381, 399, 419, 469, 497, 505, 532, 576, 608, 639, 649, 676, 705, 736, 757, 798, 835, 838, 851, 871, 964, 974, 984, 985, 990, 1034, 1049, 1088, 1100, 1144, 1150, 1186, 1189, 1197, 1218, 1233, 1257, 1285, 1309, 1332, 1350, 1353, 1362, 1428, 1454, 1461, 1469, 1471, 1482, 1496, 1524, 1559, 1634, 1657, 1675, 3039, 3066, 3079, 3116, 3144, 3150, 3168, 3170, 3173, 3187, 3198, 3219, 3570, 3653, 3673
Zero-point energy: 157.0 kcal/mol
Entropy at 298.15 K (vibrations below 60 cm^-1 counted as 60): 534.0 J/(mol K)
Rotational constants (GHz): 1.061, 0.248, 0.240